## Calculated bonds broken and formed (gas phase, 298.15 K, bond dissociation enthalpies in kJ/mol, from a machine-learned potential, ±2 kJ/mol)

CB(C)CC(C)C + chloromethane (CCl) -> isobutane (CC(C)C) + CB(C)CCl: ΔH -11 kJ/mol
  broken: C-C in CB(C)CC(C)C 335, C-Cl in chloromethane (CCl) 350
  formed: C-C in isobutane (CC(C)C) 369, C-Cl in CB(C)CCl 327

COC(=O)C1CCC(=O)C(SC)C1 + hydrogen ([H][H]) -> methanol (CO) + CSC1CC(C=O)CCC1=O: ΔH 43 kJ/mol
  broken: O-C in COC(=O)C1CCC(=O)C(SC)C1 421, H-H in hydrogen ([H][H]) 435
  formed: O-H in methanol (CO) 438, C-H in CSC1CC(C=O)CCC1=O 375